Fish of single atoms of S and Zn, Zn7S8, computed

Start (Å):
S (6.68, -0.01, 0.04); Zn (4.50, 1.11, 0.08); S (2.50, 2.08, 0.09); Zn (0.30, 3.15, 0.02); S (-1.38, 2.00, -0.01); Zn (-3.25, 0.40, -0.09); S (-4.93, -1.02, -0.02); Zn (-6.59, -2.33, -0.05); S (-6.70, 0.03, -0.09); Zn (-6.60, 2.36, 0.11); S (-4.87, 1.03, 0.01); Zn (-1.35, -2.03, -0.10); S (0.28, -3.14, -0.08); Zn (2.38, -2.11, -0.04); S (4.56, -0.97, -0.03)

Relaxed: Zn6S8 and Zn
Energy released: 440 kcal/mol, ±2%

---

Ladder of single atoms of C, C17

Start (Å):
C 0.10 -0.04 0.03
C -0.05 1.22 -0.00
C 0.02 2.42 -0.05
C -0.09 3.81 -0.03
C -0.05 5.02 -0.00
C 0.06 6.26 0.10
C 0.04 7.46 -0.02
C 2.61 0.09 -0.04
C 2.57 1.28 -0.02
C 2.55 2.57 -0.02
C 2.63 3.75 -0.02
C 2.55 4.95 -0.06
C 2.48 6.22 -0.06
C 2.52 7.49 -0.07
C 1.39 1.41 -0.14
C 1.22 4.07 0.00
C 1.27 6.43 0.02

Relaxed: C17
Energy released: 2381 kJ/mol, ±2%

---

Star of single atoms of C and H, C9H12

Start (Å):
H (0.03, 3.29, 0.01); C (-0.31, 2.43, 0.02); C (-0.57, 1.45, -0.02); H (-0.89, 0.55, 0.15); C (-1.12, -0.35, -0.05); C (-1.44, -1.21, -0.08); C (-1.85, -2.07, 0.10); C (-0.82, -1.85, -0.10); H (-0.07, -1.41, 0.10); C (0.50, -0.71, -0.01); H (1.52, -0.08, 0.01); H (2.30, 0.38, -0.02); H (3.11, 0.90, -0.05); H (1.37, 0.91, -0.02); C (0.52, 0.96, -0.06); H (-1.36, 0.95, -0.02); C (-2.36, 0.95, -0.07); H (-2.25, 0.33, 0.03); H (0.87, -1.97, 0.12); H (1.63, -2.36, -0.05); H (1.50, -1.32, -0.06)

Relaxed: C5H4, C4H4 and 2 H2 (hydrogen)
Energy released: 10610 kJ/mol, ±2%

Relaxed positions (Å):
H (-0.49, 4.48, -0.54); C (0.06, 3.60, -0.32); C (0.69, 2.60, -0.08); H (-1.36, 0.94, 0.88); C (-2.09, 0.34, 0.35); C (-1.75, -0.98, 0.04); C (-1.38, -2.16, -0.10); C (-1.06, -3.40, -0.47); H (-0.51, -3.99, 0.26); C (1.36, 0.30, -0.51); H (1.94, -0.57, -0.24); H (4.10, -0.33, 1.37); H (3.76, -0.60, 1.97); H (2.09, 1.47, 1.08); C (1.44, 1.42, 0.22); H (-3.60, 1.82, 0.44); C (-3.32, 0.85, 0.08); H (-4.05, 0.27, -0.45); H (2.21, -3.27, -1.16); H (1.57, -3.28, -1.53); H (0.72, 0.24, -1.37)

---

Tree of single atoms of F and Li, Li6F6

Start (Å):
F 0.14 -0.02 0.05
Li -0.02 1.87 0.06
F -0.09 3.78 0.00
Li -0.03 5.67 0.03
F -0.07 7.64 -0.01
Li -0.03 9.46 -0.04
F -4.03 3.99 -0.03
Li -2.08 3.45 0.01
F 2.02 3.42 -0.02
Li 4.13 4.02 0.04
F -2.65 7.54 0.02
Li 2.68 7.53 0.04

Relaxed: Li6F6
Energy released: 374 kcal/mol, ±2%